**Conformers (computed, isolated molecules, atoms numbered as in the SMILES, hydrogens last, from a machine-learned potential, ±0.1 kcal/mol)**

O=C1[C@@H](B(O)O)CC[C@H]1OC(F)(F)F:

conformer: shape | ΔE (kcal/mol)
- 1: C2-C3-B4-O5 145°; C3-B4-O5-H16 178°; C3-B4-O6-H17 6°; C8-C9-O10-C11 -94°; C9-O10-C11-F12 58°; hydrogen bond O6-H···O1 2.04 Å | 0.00
- 2: C2-C3-B4-O5 153°; C3-B4-O5-H16 179°; C3-B4-O6-H17 5°; C8-C9-O10-C11 -103°; C9-O10-C11-F12 -63°; hydrogen bond O6-H···O1 2.02 Å | 1.20
- 3: C2-C3-B4-O5 144°; C3-B4-O5-H16 179°; C3-B4-O6-H17 6°; C8-C9-O10-C11 45°; C9-O10-C11-F12 163°; hydrogen bond O6-H···O1 2.07 Å | 1.42
- 4: C2-C3-B4-O5 -34°; C3-B4-O5-H16 5°; C3-B4-O6-H17 -1°; C8-C9-O10-C11 -119°; C9-O10-C11-F12 -60°; hydrogen bond O5-H···O1 2.02 Å | 3.82

O=C1[C@@H](OC(F)(F)F)CC[C@@H]1B(O)O:

- 1: C2-C3-O4-C5 -148°; C3-O4-C5-F6 -177°; C10-C11-B12-O13 27°; C11-B12-O13-H21 179°; C11-B12-O14-H22 4°; hydrogen bond O14-H···O1 2.04 Å | 0.00
- 2: C2-C3-O4-C5 -114°; C3-O4-C5-F6 178°; C10-C11-B12-O13 26°; C11-B12-O13-H21 -1°; C11-B12-O14-H22 4°; hydrogen bond O14-H···O1 2.05 Å | 3.38
- 3: C2-C3-O4-C5 -148°; C3-O4-C5-F6 -58°; C10-C11-B12-O13 -51°; C11-B12-O13-H21 -177°; C11-B12-O14-H22 178° | 6.71

O=C(CCO)Cc1cccs1:

- 1: O1-C2-C3-C4 -2°; C2-C3-C4-O5 62°; C3-C4-O5-H16 -67°; O1-C2-C6-C7 124°; C2-C6-C7-C8 107°; hydrogen bond O5-H···O1 2.17 Å | 0.00
- 2: O1-C2-C3-C4 9°; C2-C3-C4-O5 -65°; C3-C4-O5-H16 65°; O1-C2-C6-C7 131°; C2-C6-C7-C8 108°; hydrogen bond O5-H···O1 2.16 Å | 0.19
- 3: O1-C2-C3-C4 74°; C2-C3-C4-O5 62°; C3-C4-O5-H16 -175°; O1-C2-C6-C7 117°; C2-C6-C7-C8 -61° | 2.29
- 4: O1-C2-C3-C4 125°; C2-C3-C4-O5 -49°; C3-C4-O5-H16 -58°; O1-C2-C6-C7 129°; C2-C6-C7-C8 115° | 2.44
- 5: O1-C2-C3-C4 1°; C2-C3-C4-O5 179°; C3-C4-O5-H16 180°; O1-C2-C6-C7 123°; C2-C6-C7-C8 105° | 2.66

NCC(=O)O/N=C\c1cccs1:

- 1: H13-N1-C2-C3 -57°; N1-C2-C3-O4 0°; C2-C3-O5-N6 1°; C3-O5-N6-C7 -179°; N6-C7-C8-C9 -180° | 0.00
- 2: H13-N1-C2-C3 -56°; N1-C2-C3-O4 1°; C2-C3-O5-N6 -179°; C3-O5-N6-C7 179°; N6-C7-C8-C9 180° | 0.36
- 3: H13-N1-C2-C3 58°; N1-C2-C3-O4 0°; C2-C3-O5-N6 0°; C3-O5-N6-C7 -180°; N6-C7-C8-C9 0° | 1.06
- 4: H13-N1-C2-C3 31°; N1-C2-C3-O4 -12°; C2-C3-O5-N6 3°; C3-O5-N6-C7 -179°; N6-C7-C8-C9 0° | 2.41

CC(C)COC(=O)OCN:

- 1: C1-C2-C4-O5 -179°; C2-C4-O5-C6 84°; C4-O5-C6-O7 2°; O5-C6-O8-C9 -179°; C6-O8-C9-N10 -180° | 0.00
- 2: C1-C2-C4-O5 176°; C2-C4-O5-C6 179°; C4-O5-C6-O7 0°; O5-C6-O8-C9 180°; C6-O8-C9-N10 -177° | 0.09
- 3: C1-C2-C4-O5 61°; C2-C4-O5-C6 176°; C4-O5-C6-O7 -1°; O5-C6-O8-C9 179°; C6-O8-C9-N10 179° | 0.38
- 4: C1-C2-C4-O5 -64°; C2-C4-O5-C6 105°; C4-O5-C6-O7 2°; O5-C6-O8-C9 -179°; C6-O8-C9-N10 179° | 0.69
- 5: C1-C2-C4-O5 -178°; C2-C4-O5-C6 84°; C4-O5-C6-O7 2°; O5-C6-O8-C9 1°; C6-O8-C9-N10 180° | 2.68

CSc1coc([C@@H](C)CS(N)(=O)=O)n1:

- 1: C1-S2-C3-C4 -122°; O5-C6-C7-C8 -47°; C6-C7-C9-S10 48°; C7-C9-S10-N11 44°; C9-S10-N11-H25 141°; hydrogen bond N11-H···N14 2.30 Å | 0.00
- 2: C1-S2-C3-C4 133°; O5-C6-C7-C8 -58°; C6-C7-C9-S10 68°; C7-C9-S10-N11 -68°; C9-S10-N11-H25 103° | 0.37
- 3: C1-S2-C3-C4 133°; O5-C6-C7-C8 127°; C6-C7-C9-S10 72°; C7-C9-S10-N11 -67°; C9-S10-N11-H25 -118° | 1.11
- 4: C1-S2-C3-C4 125°; O5-C6-C7-C8 101°; C6-C7-C9-S10 74°; C7-C9-S10-N11 67°; C9-S10-N11-H25 112° | 1.32
- 5: C1-S2-C3-C4 0°; O5-C6-C7-C8 -18°; C6-C7-C9-S10 84°; C7-C9-S10-N11 -73°; C9-S10-N11-H25 -76°; hydrogen bond N11-H···N14 2.08 Å | 1.59